Bond lengths and angles (computed, isolated molecules, atoms numbered as in the SMILES, hydrogens last)

C[C@@H]1CC[C@@H]2CCN[C@H](NC(=O)N[C@H]3CO[C@H](C(=O)O)C3)[C@@H]21:

| bond | length (Å) |
| --- | --- |
| C1-C2 | 1.529 |
| C2-C3 | 1.552 |
| C3-C4 | 1.533 |
| C4-C5 | 1.526 |
| C5-C6 | 1.527 |
| C6-C7 | 1.519 |
| C7-N8 | 1.462 |
| N8-C9 | 1.460 |
| C9-N10 | 1.446 |
| N10-C11 | 1.373 |
| C11=O12 | 1.220 |
| C11-N13 | 1.381 |
| N13-C14 | 1.453 |
| C14-C15 | 1.522 |
| C15-O16 | 1.429 |
| O16-C17 | 1.410 |
| C17-C18 | 1.514 |
| C18=O19 | 1.199 |
| C18-O20 | 1.350 |
| C17-C21 | 1.553 |
| C9-C22 | 1.522 |
| C22-C2 | 1.561 |
| C22-C5 | 1.535 |
| C21-C14 | 1.531 |
| C1-H23 | 1.087 |
| C1-H24 | 1.090 |
| C1-H25 | 1.091 |
| C2-H26 | 1.092 |
| C3-H27 | 1.089 |
| C3-H28 | 1.091 |
| C4-H29 | 1.090 |
| C4-H30 | 1.092 |
| C5-H31 | 1.094 |
| C6-H32 | 1.092 |
| C6-H33 | 1.091 |
| C7-H34 | 1.089 |
| C7-H35 | 1.102 |
| N8-H36 | 1.014 |
| C9-H37 | 1.099 |
| N10-H38 | 1.005 |
| N13-H39 | 1.009 |
| C14-H40 | 1.085 |
| C15-H41 | 1.093 |
| C15-H42 | 1.086 |
| C17-H43 | 1.089 |
| O20-H44 | 0.966 |
| C21-H45 | 1.089 |
| C21-H46 | 1.086 |
| C22-H47 | 1.094 |

| angle | value (degrees) |
| --- | --- |
| C1-C2-C3 | 109.8 |
| C1-C2-C22 | 118.9 |
| C3-C2-C22 | 104.2 |
| C2-C3-C4 | 106.8 |
| C3-C4-C5 | 103.9 |
| C4-C5-C6 | 113.2 |
| C4-C5-C22 | 102.2 |
| C6-C5-C22 | 111.3 |
| C5-C6-C7 | 110.6 |
| C6-C7-N8 | 109.5 |
| C7-N8-C9 | 110.3 |
| N8-C9-N10 | 111.5 |
| N8-C9-C22 | 111.0 |
| N10-C9-C22 | 111.0 |

C[C@@H]1CC[C@@H]2CCN[C@]21C(F)(F)F:

| bond | length (Å) |
| --- | --- |
| C1-C2 | 1.520 |
| C2-C3 | 1.562 |
| C3-C4 | 1.559 |
| C4-C5 | 1.517 |
| C5-C6 | 1.518 |
| C6-C7 | 1.554 |
| C7-N8 | 1.494 |
| N8-C9 | 1.451 |
| C9-C10 | 1.535 |
| C10-F11 | 1.340 |
| C10-F12 | 1.341 |
| C10-F13 | 1.347 |
| C9-C2 | 1.541 |
| C9-C5 | 1.526 |
| C1-H14 | 1.090 |
| C1-H15 | 1.088 |
| C1-H16 | 1.090 |
| C2-H17 | 1.091 |
| C3-H18 | 1.089 |
| C3-H19 | 1.089 |
| C4-H20 | 1.089 |
| C4-H21 | 1.088 |
| C5-H22 | 1.095 |
| C6-H23 | 1.086 |
| C6-H24 | 1.088 |
| C7-H25 | 1.090 |
| C7-H26 | 1.089 |
| N8-H27 | 1.009 |

| angle | value (degrees) |
| --- | --- |
| C1-C2-C3 | 113.6 |
| C1-C2-C9 | 119.5 |
| C3-C2-C9 | 102.9 |
| C2-C3-C4 | 107.5 |
| C3-C4-C5 | 101.1 |
| C4-C5-C6 | 131.1 |
| C4-C5-C9 | 105.1 |
| C6-C5-C9 | 104.8 |
| C5-C6-C7 | 100.8 |
| C6-C7-N8 | 106.6 |
| C7-N8-C9 | 107.5 |
| N8-C9-C10 | 109.3 |
| N8-C9-C2 | 120.6 |
| N8-C9-C5 | 100.4 |

C[C@@H]1CC[C@H]2CCN[C@@]21C(F)(F)F:

| bond | length (Å) |
| --- | --- |
| C1-C2 | 1.520 |
| C2-C3 | 1.568 |
| C3-C4 | 1.556 |
| C4-C5 | 1.514 |
| C5-C6 | 1.517 |
| C6-C7 | 1.552 |
| C7-N8 | 1.494 |
| N8-C9 | 1.450 |
| C9-C10 | 1.535 |
| C10-F11 | 1.339 |
| C10-F12 | 1.340 |
| C10-F13 | 1.348 |
| C9-C2 | 1.547 |
| C9-C5 | 1.523 |
| C1-H14 | 1.090 |
| C1-H15 | 1.088 |
| C1-H16 | 1.089 |
| C2-H17 | 1.090 |
| C3-H18 | 1.091 |
| C3-H19 | 1.088 |
| C4-H20 | 1.088 |
| C4-H21 | 1.088 |
| C5-H22 | 1.095 |
| C6-H23 | 1.088 |
| C6-H24 | 1.087 |
| C7-H25 | 1.090 |
| C7-H26 | 1.089 |
| N8-H27 | 1.009 |

| angle | value (degrees) |
| --- | --- |
| C1-C2-C3 | 112.8 |
| C1-C2-C9 | 112.8 |
| C3-C2-C9 | 102.9 |
| C2-C3-C4 | 108.2 |
| C3-C4-C5 | 100.6 |
| C4-C5-C6 | 131.0 |
| C4-C5-C9 | 105.0 |
| C6-C5-C9 | 104.6 |
| C5-C6-C7 | 100.7 |
| C6-C7-N8 | 106.7 |
| C7-N8-C9 | 107.5 |
| N8-C9-C10 | 109.2 |
| N8-C9-C2 | 122.2 |
| N8-C9-C5 | 100.7 |

C[C@@H]1CC[C@H]2CCN[C@]21C(F)(F)F:

| bond | length (Å) |
| --- | --- |
| C1-C2 | 1.527 |
| C2-C3 | 1.535 |
| C3-C4 | 1.528 |
| C4-C5 | 1.533 |
| C5-C6 | 1.539 |
| C6-C7 | 1.521 |
| C7-N8 | 1.462 |
| N8-C9 | 1.462 |
| C9-C10 | 1.522 |
| C10-F11 | 1.344 |
| C10-F12 | 1.343 |
| C10-F13 | 1.338 |
| C9-C2 | 1.552 |
| C9-C5 | 1.559 |
| C1-H14 | 1.088 |
| C1-H15 | 1.090 |
| C1-H16 | 1.089 |
| C2-H17 | 1.090 |
| C3-H18 | 1.089 |
| C3-H19 | 1.091 |
| C4-H20 | 1.090 |
| C4-H21 | 1.090 |
| C5-H22 | 1.089 |
| C6-H23 | 1.091 |
| C6-H24 | 1.088 |
| C7-H25 | 1.093 |
| C7-H26 | 1.089 |
| N8-H27 | 1.011 |

| angle | value (degrees) |
| --- | --- |
| C1-C2-C3 | 110.7 |
| C1-C2-C9 | 117.6 |
| C3-C2-C9 | 101.4 |
| C2-C3-C4 | 103.5 |
| C3-C4-C5 | 103.4 |
| C4-C5-C6 | 113.3 |
| C4-C5-C9 | 104.9 |
| C6-C5-C9 | 104.7 |
| C5-C6-C7 | 104.7 |
| C6-C7-N8 | 101.4 |
| C7-N8-C9 | 108.9 |
| N8-C9-C10 | 110.5 |
| N8-C9-C2 | 109.3 |
| N8-C9-C5 | 104.1 |

C[C@@H]1CC[C@H]2CCOCC[C@@H]2C1:

| bond | length (Å) |
| --- | --- |
| C1-C2 | 1.521 |
| C2-C3 | 1.523 |
| C3-C4 | 1.521 |
| C4-C5 | 1.529 |
| C5-C6 | 1.528 |
| C6-C7 | 1.518 |
| C7-O8 | 1.416 |
| O8-C9 | 1.413 |
| C9-C10 | 1.523 |
| C10-C11 | 1.531 |
| C11-C12 | 1.530 |
| C12-C2 | 1.523 |
| C11-C5 | 1.537 |
| C1-H13 | 1.092 |
| C1-H14 | 1.090 |
| C1-H15 | 1.090 |
| C2-H16 | 1.097 |
| C3-H17 | 1.096 |
| C3-H18 | 1.092 |
| C4-H19 | 1.096 |
| C4-H20 | 1.093 |
| C5-H21 | 1.099 |
| C6-H22 | 1.094 |
| C6-H23 | 1.094 |
| C7-H24 | 1.095 |
| C7-H25 | 1.090 |
| C9-H26 | 1.097 |
| C9-H27 | 1.090 |
| C10-H28 | 1.093 |
| C10-H29 | 1.093 |
| C11-H30 | 1.097 |
| C12-H31 | 1.094 |
| C12-H32 | 1.098 |

| angle | value (degrees) |
| --- | --- |
| C1-C2-C3 | 111.7 |
| C1-C2-C12 | 111.0 |
| C3-C2-C12 | 109.3 |
| C2-C3-C4 | 110.9 |
| C3-C4-C5 | 112.9 |
| C4-C5-C6 | 108.5 |
| C4-C5-C11 | 111.2 |
| C6-C5-C11 | 114.6 |
| C5-C6-C7 | 117.0 |
| C6-C7-O8 | 110.8 |
| C7-O8-C9 | 114.8 |
| O8-C9-C10 | 115.0 |
| C9-C10-C11 | 115.6 |
| C10-C11-C12 | 108.8 |